Bond dissociation enthalpy by substituent, computed (isolated molecules, 298.15 K, ±2 kJ/mol)

| substituent | molecule | product | bond dissociation enthalpy (kJ/mol) |
| --- | --- | --- | --- |
| isopropyl | CC(C)c1cccc(OCc2ccccc2)c1 | CC(C)c1c[c]cc(OCc2ccccc2)c1 + [H] | 467.7 |
| methyl | Cc1cccc(OCc2ccccc2)c1 | Cc1c[c]cc(OCc2ccccc2)c1 + [H] | 470.0 |
| H | c1ccc(COc2ccccc2)cc1 | [c]1cccc(OCc2ccccc2)c1 + [H] | 470.3 |
| aminomethyl | NCc1cccc(OCc2ccccc2)c1 | NCc1c[c]cc(OCc2ccccc2)c1 + [H] | 470.4 |
| ethyl | CCc1cccc(OCc2ccccc2)c1 | CCc1c[c]cc(OCc2ccccc2)c1 + [H] | 470.4 |
| methoxy | COc1cccc(OCc2ccccc2)c1 | COc1c[c]cc(OCc2ccccc2)c1 + [H] | 470.5 |
| cyclopropyl | c1ccc(COc2cccc(C3CC3)c2)cc1 | [c]1cc(OCc2ccccc2)cc(C2CC2)c1 + [H] | 470.5 |
| mercapto | Sc1cccc(OCc2ccccc2)c1 | Sc1c[c]cc(OCc2ccccc2)c1 + [H] | 470.9 |
| hydroxymethyl | OCc1cccc(OCc2ccccc2)c1 | OCc1c[c]cc(OCc2ccccc2)c1 + [H] | 470.9 |
| vinyl | C=Cc1cccc(OCc2ccccc2)c1 | C=Cc1c[c]cc(OCc2ccccc2)c1 + [H] | 471.3 |
| hydroxy | Oc1cccc(OCc2ccccc2)c1 | Oc1c[c]cc(OCc2ccccc2)c1 + [H] | 471.3 |
| bromo | Brc1cccc(OCc2ccccc2)c1 | Brc1c[c]cc(OCc2ccccc2)c1 + [H] | 471.5 |
| acetamido | CC(=O)Nc1cccc(OCc2ccccc2)c1 | CC(=O)Nc1c[c]cc(OCc2ccccc2)c1 + [H] | 471.8 |
| methoxycarbonyl | COC(=O)c1cccc(OCc2ccccc2)c1 | COC(=O)c1c[c]cc(OCc2ccccc2)c1 + [H] | 472.2 |
| fluoro | Fc1cccc(OCc2ccccc2)c1 | Fc1c[c]cc(OCc2ccccc2)c1 + [H] | 472.4 |
| formyl | O=Cc1cccc(OCc2ccccc2)c1 | O=Cc1c[c]cc(OCc2ccccc2)c1 + [H] | 472.5 |
| carboxy | O=C(O)c1cccc(OCc2ccccc2)c1 | O=C(O)c1c[c]cc(OCc2ccccc2)c1 + [H] | 472.6 |
| methylsulfonyl | CS(=O)(=O)c1cccc(OCc2ccccc2)c1 | CS(=O)(=O)c1c[c]cc(OCc2ccccc2)c1 + [H] | 473.0 |
| trifluoromethyl | FC(F)(F)c1cccc(OCc2ccccc2)c1 | FC(F)(F)c1c[c]cc(OCc2ccccc2)c1 + [H] | 473.6 |
| cyano | N#Cc1cccc(OCc2ccccc2)c1 | N#Cc1c[c]cc(OCc2ccccc2)c1 + [H] | 474.1 |

| substituent | molecule | product | bond dissociation enthalpy (kJ/mol) |
| --- | --- | --- | --- |
| 4-methoxyphenyl | COc1ccc(CCN(C)C)cc1 | [CH2]c1ccc(OC)cc1 + [CH2]N(C)C | 286.4 |
| 4-cyanophenyl | CN(C)CCc1ccc(C#N)cc1 | [CH2]N(C)C + [CH2]c1ccc(C#N)cc1 | 286.7 |
| phenyl | CN(C)CCc1ccccc1 | [CH2]N(C)C + [CH2]c1ccccc1 | 288.5 |
| dimethylamino | CN(C)CCN(C)C | [CH2]N(C)C + [CH2]N(C)C | 300.4 |
| hydroxy | CN(C)CCO | [CH2]N(C)C + [CH2]O | 336.0 |
| isopropyl | CC(C)CCN(C)C | [CH2]C(C)C + [CH2]N(C)C | 338.6 |
| H | CCN(C)C | [CH3] + [CH2]N(C)C | 339.8 |
| allyl | C=CCCCN(C)C | [CH2]CC=C + [CH2]N(C)C | 340.6 |
| chloromethyl | CN(C)CCCCl | [CH2]N(C)C + [CH2]CCl | 340.8 |
| dimethylphosphoryl | CN(C)CCP(C)(C)=O | [CH2]N(C)C + [CH2]P(C)(C)=O | 343.1 |
| aminomethyl | CN(C)CCCN | [CH2]N(C)C + [CH2]CN | 343.4 |
| propargyl | C#CCCCN(C)C | C#CC[CH2] + [CH2]N(C)C | 344.5 |
| carboxymethyl | CN(C)CCCC(=O)O | [CH2]N(C)C + [CH2]CC(=O)O | 344.7 |